Electron affinities of radicals, calculated (gas phase, 298.15 K, ±2 kJ/mol):

radical: anion; electron affinity (kJ/mol)
[CH2]C(=O)OC1=CCCC1C=C: C=CC1CCC=C1OC([CH2-])=O; 196.0